Calculated bond dissociation enthalpies of O=C1CCCC1Cl (isolated molecules, 298.15 K, machine-learned potential, ±0.019 eV)

| bond | radicals formed | bond dissociation enthalpy (eV) |
| --- | --- | --- |
| C-H | O=C1C[CH]CC1Cl + [H] | 4.292 |
| C-H | O=C1CC[CH]C1Cl + [H] | 4.220 |
| C-H | O=C1[CH]CCC1Cl + [H] | 3.951 |
| C-H | O=C1CCC[C]1Cl + [H] | 3.774 |
| C-Cl | O=C1[CH]CCC1 + [Cl] | 3.216 |